**Conformers of CC(C)(C)[C@@H]1C(=O)OC[C@@H]1CCO (computed, gas phase, atoms numbered as in the SMILES, hydrogens last, ±0.004 eV)**

conformer  shape                                                                                ΔE (eV)
1          C1-C2-C5-C6 -68°; C9-C10-C11-C12 -53°; C10-C11-C12-O13 72°; C11-C12-O13-H31 -89°     0.000
2          C1-C2-C5-C6 172°; C9-C10-C11-C12 69°; C10-C11-C12-O13 60°; C11-C12-O13-H31 176°      0.001
3          C1-C2-C5-C6 49°; C9-C10-C11-C12 71°; C10-C11-C12-O13 60°; C11-C12-O13-H31 70°        0.021
4          C1-C2-C5-C6 -68°; C9-C10-C11-C12 -51°; C10-C11-C12-O13 -177°; C11-C12-O13-H31 -180°  0.042
5          C1-C2-C5-C6 173°; C9-C10-C11-C12 66°; C10-C11-C12-O13 -75°; C11-C12-O13-H31 -67°     0.048